Calculated conformers (gas phase, atoms numbered as in the SMILES, hydrogens last, ±0.004 eV):

**O=C=C(CCl)CCc1ccccc1**

| conformer | shape | energy above the lowest (eV) |
| --- | --- | --- |
| 1 | C2-C3-C4-Cl5 108°; C2-C3-C6-C7 96°; C3-C6-C7-C8 57°; C6-C7-C8-C9 -103° | 0.000 |
| 2 | C2-C3-C4-Cl5 104°; C2-C3-C6-C7 -85°; C3-C6-C7-C8 62°; C6-C7-C8-C9 -97° | 0.001 |
| 3 | C2-C3-C4-Cl5 -113°; C2-C3-C6-C7 -111°; C3-C6-C7-C8 63°; C6-C7-C8-C9 78° | 0.014 |
| 4 | C2-C3-C4-Cl5 -116°; C2-C3-C6-C7 -121°; C3-C6-C7-C8 57°; C6-C7-C8-C9 -115° | 0.017 |
| 5 | C2-C3-C4-Cl5 -112°; C2-C3-C6-C7 -118°; C3-C6-C7-C8 -177°; C6-C7-C8-C9 91° | 0.030 |

**OB(O)[C@H]1NC[C@]2(F)CCCCC[C@H]12**

| conformer | shape | energy above the lowest (eV) |
| --- | --- | --- |
| 1 | H15-O1-B2-O3 1°; O1-B2-O3-H16 -179°; O1-B2-C4-N5 -157° | 0.000 |
| 2 | H15-O1-B2-O3 -178°; O1-B2-O3-H16 1°; O1-B2-C4-N5 22° | 0.018 |
| 3 | H15-O1-B2-O3 -180°; O1-B2-O3-H16 -178°; O1-B2-C4-N5 28° | 0.132 |
| 4 | H15-O1-B2-O3 175°; O1-B2-O3-H16 177°; O1-B2-C4-N5 -61° | 0.188 |
| 5 | H15-O1-B2-O3 -1°; O1-B2-O3-H16 0°; O1-B2-C4-N5 -23° | 0.210 |

**CCc1cccnc1C(=O)O**

| conformer | shape | energy above the lowest (eV) |
| --- | --- | --- |
| 1 | C1-C2-C3-C4 96°; N7-C8-C9-O10 -178°; C8-C9-O11-H20 -1°; hydrogen bond O11-H···N7 1.90 Å | 0.000 |
| 2 | C1-C2-C3-C4 0°; N7-C8-C9-O10 180°; C8-C9-O11-H20 0°; hydrogen bond O11-H···N7 1.90 Å | 0.037 |
| 3 | C1-C2-C3-C4 -88°; N7-C8-C9-O10 153°; C8-C9-O11-H20 179° | 0.207 |
| 4 | C1-C2-C3-C4 0°; N7-C8-C9-O10 179°; C8-C9-O11-H20 180° | 0.255 |

**N#CC/C=C/C(=O)CB(O)O**

| conformer | shape | energy above the lowest (eV) |
| --- | --- | --- |
| 1 | C2-C3-C4-C5 0°; C4-C5-C6-O7 -1°; C5-C6-C8-B9 -159°; C6-C8-B9-O10 -16°; C8-B9-O10-H18 2°; hydrogen bond O10-H···O7 1.89 Å | 0.000 |
| 2 | C2-C3-C4-C5 -127°; C4-C5-C6-O7 175°; C5-C6-C8-B9 -170°; C6-C8-B9-O10 -7°; C8-B9-O10-H18 1°; hydrogen bond O10-H···O7 1.87 Å | 0.050 |
| 3 | C2-C3-C4-C5 -123°; C4-C5-C6-O7 178°; C5-C6-C8-B9 -67°; C6-C8-B9-O10 -58°; C8-B9-O10-H18 178° | 0.312 |
| 4 | C2-C3-C4-C5 -124°; C4-C5-C6-O7 180°; C5-C6-C8-B9 -78°; C6-C8-B9-O10 2°; C8-B9-O10-H18 -180° | 0.327 |